Bond dissociation enthalpy by substituent, computed (gas phase, 298.15 K, machine-learned potential, ±0.5 kcal/mol):

{"substituent": "acetyl", "molecule": "CC(=O)C(C)CCc1ccccc1", "product": "[CH2]C(C)C(C)=O + [CH2]c1ccccc1", "bond_dissociation_enthalpy_kcal_per_mol": 79.2}
{"substituent": "carbamoyl", "molecule": "CC(CCc1ccccc1)C(N)=O", "product": "[CH2]C(C)C(N)=O + [CH2]c1ccccc1", "bond_dissociation_enthalpy_kcal_per_mol": 79.5}
{"substituent": "methoxy", "molecule": "COC(C)CCc1ccccc1", "product": "[CH2]C(C)OC + [CH2]c1ccccc1", "bond_dissociation_enthalpy_kcal_per_mol": 79.6}
{"substituent": "ethynyl", "molecule": "C#CC(C)CCc1ccccc1", "product": "C#CC([CH2])C + [CH2]c1ccccc1", "bond_dissociation_enthalpy_kcal_per_mol": 79.7}
{"substituent": "nitro", "molecule": "CC(CCc1ccccc1)[N+](=O)[O-]", "product": "[CH2]C(C)[N+](=O)[O-] + [CH2]c1ccccc1", "bond_dissociation_enthalpy_kcal_per_mol": 80.2}

{"substituent": "formyl", "molecule": "CC(C)(C=O)CC(=O)O", "product": "[CH3] + C[C](C=O)CC(=O)O", "bond_dissociation_enthalpy_kcal_per_mol": 77.4}
{"substituent": "acetyl", "molecule": "CC(=O)C(C)(C)CC(=O)O", "product": "C[C](CC(=O)O)C(C)=O + [CH3]", "bond_dissociation_enthalpy_kcal_per_mol": 79.4}
{"substituent": "cyclopropyl", "molecule": "CC(C)(CC(=O)O)C1CC1", "product": "[CH3] + C[C](CC(=O)O)C1CC1", "bond_dissociation_enthalpy_kcal_per_mol": 84.7}
{"substituent": "nitro", "molecule": "CC(C)(CC(=O)O)[N+](=O)[O-]", "product": "[CH3] + C[C](CC(=O)O)[N+](=O)[O-]", "bond_dissociation_enthalpy_kcal_per_mol": 85.4}
{"substituent": "methoxy", "molecule": "COC(C)(C)CC(=O)O", "product": "CO[C](C)CC(=O)O + [CH3]", "bond_dissociation_enthalpy_kcal_per_mol": 85.8}

{"substituent": "tert-butyl", "molecule": "CC(C)(C)CC=C=Cc1ccc(N)cc1", "product": "CC(C)(C)C[C]=C=Cc1ccc(N)cc1 + [H]", "bond_dissociation_enthalpy_kcal_per_mol": 79.8}
{"substituent": "4-chlorophenyl", "molecule": "Nc1ccc(C=C=CCc2ccc(Cl)cc2)cc1", "product": "Nc1ccc(C=C=[C]Cc2ccc(Cl)cc2)cc1 + [H]", "bond_dissociation_enthalpy_kcal_per_mol": 81.6}
{"substituent": "cyanomethyl", "molecule": "N#CCCC=C=Cc1ccc(N)cc1", "product": "N#CCC[C]=C=Cc1ccc(N)cc1 + [H]", "bond_dissociation_enthalpy_kcal_per_mol": 82.3}
{"substituent": "trifluoromethyl", "molecule": "Nc1ccc(C=C=CCC(F)(F)F)cc1", "product": "Nc1ccc(C=C=[C]CC(F)(F)F)cc1 + [H]", "bond_dissociation_enthalpy_kcal_per_mol": 82.8}
{"substituent": "fluoro", "molecule": "Nc1ccc(C=C=CCF)cc1", "product": "Nc1ccc(C=C=[C]CF)cc1 + [H]", "bond_dissociation_enthalpy_kcal_per_mol": 83.3}